Reaction thermochemistry, computed (gas phase, 298.15 K, from a machine-learned potential, ±3 kJ/mol)

reaction,type,heat of reaction (kJ/mol),Gibbs energy of reaction (kJ/mol)
O=C(CCCl)N=Cc1ccc(Cl)cc1Cl + Cl (hydrogen chloride) → O=C(CCCl)N=Cc1ccc(Cl)cc1 + ClCl (chlorine),reverse of the chlorination of the aromatic ring,112,109
CCCCl + O=CN=Cc1ccc(Cl)cc1 → O=C(CCCl)N=Cc1ccc(Cl)cc1 + C (methane),reverse of the exchange of groups with methane,-41,-29
C=CC(=O)N=Cc1ccc(Cl)cc1 + Cl (hydrogen chloride) → O=C(CCCl)N=Cc1ccc(Cl)cc1,reverse of the loss of hydrogen chloride,-61,-15
O=C(CCCl)NCc1ccc(Cl)cc1 → O=C(CCCl)N=Cc1ccc(Cl)cc1 + [H][H] (hydrogen),reverse of the hydrogenation of the C=N bond,127,89
CCCNC(=O)C(C)CO + CN (methylamine) → CCCNC(=O)C(CN)CO + C (methane),reverse of the exchange of groups with methane,-33,-21
CCCNC(=O)C(C=O)CN + [H][H] (hydrogen) → CCCNC(=O)C(CN)CO,reverse of the loss of hydrogen from the alcohol,-82,-43
CCCNC(=O)C(Cl)(CN)CO + Cl (hydrogen chloride) → CCCNC(=O)C(CN)CO + ClCl (chlorine),reverse of the chlorination of a saturated carbon,118,116
CCCN + NCC(CO)C(=O)O → CCCNC(=O)C(CN)CO + O (water),reverse of the hydrolysis of the C(=O)-N bond,-35,-28